## Heats of reaction, calculated (isolated molecules, 298.15 K, machine-learned potential, ±0.8 kcal/mol)

{"reaction": "CC(=O)OC1(Cl)CCCC(S)C1 + Cl (hydrogen chloride) ⇌ CC(=O)OC1CCCC(S)C1 + ClCl (chlorine)", "delta_h_kcal_per_mol": 29.3, "gibbs_energy_of_reaction_kcal_per_mol": 28.0, "log10_k": -20.6}
{"reaction": "CC (ethane) + O=COC1CCCC(S)C1 ⇌ CC(=O)OC1CCCC(S)C1 + C (methane)", "delta_h_kcal_per_mol": -10.0, "gibbs_energy_of_reaction_kcal_per_mol": -9.8, "log10_k": 7.2}
{"reaction": "CC(=O)O (acetic acid) + O=[N+]([O-])C1CCCC(O)C1 ⇌ CC(=O)OC1CCCC([N+](=O)[O-])C1 + O (water)", "delta_h_kcal_per_mol": -3.8, "gibbs_energy_of_reaction_kcal_per_mol": -2.4, "log10_k": 1.8}
{"reaction": "CC(=O)OC1CC(Cl)CC([N+](=O)[O-])C1 + Cl (hydrogen chloride) ⇌ CC(=O)OC1CCCC([N+](=O)[O-])C1 + ClCl (chlorine)", "delta_h_kcal_per_mol": 29.6, "gibbs_energy_of_reaction_kcal_per_mol": 28.9, "log10_k": -21.2}
{"reaction": "CC(=O)OC1CC(c2ccccc2)CCC1Cl + Cl (hydrogen chloride) ⇌ CC(=O)OC1CCCC(c2ccccc2)C1 + ClCl (chlorine)", "delta_h_kcal_per_mol": 30.9, "gibbs_energy_of_reaction_kcal_per_mol": 30.0, "log10_k": -22.0}
{"reaction": "CC(=O)OC1CCCC(c2cccc([N+](=O)[O-])c2)C1 + O (water) ⇌ CC(=O)OC1CCCC(c2ccccc2)C1 + O[N+](=O)[O-] (nitric acid)", "delta_h_kcal_per_mol": 31.2, "gibbs_energy_of_reaction_kcal_per_mol": 29.4, "log10_k": -21.5}